Reaction enthalpies from bond strengths, calculated (isolated molecules, 298.15 K, bond dissociation enthalpies in kJ/mol, machine-learned potential, ±1.9 kJ/mol)

Fc1ccnnn1 + F (hydrogen fluoride) → FF (fluorine) + c1cnnnc1
Broken: F-C in Fc1ccnnn1 519.0, F-H in F (hydrogen fluoride) 570.3
Formed: F-F in FF (fluorine) 160.4, C-H in c1cnnnc1 448.8
ΔH = 1089.3 - 609.2 = 480.1 kJ/mol